**Acidities of OCCOC1CCC1, calculated (isolated molecules, 298.15 K, machine-learned potential, ±0.5 kcal/mol)**

ion formed,atom,deprotonation enthalpy (kcal/mol)
[O-]CCOC1CCC1,O,373.7